**Computed bond dissociation enthalpies (gas phase, 298.15 K, from a machine-learned potential, ±2 kJ/mol)**

CS(=O)(=O)c1cc(Cl)nc(S)n1:

bond: radicals formed; bond dissociation enthalpy (kJ/mol)
C-S: methyl radical, [CH3] + O=[S](=O)c1cc(Cl)nc(S)n1; 309
C-S: C[S](=O)=O + Sc1n[c]cc(Cl)n1; 311
C-S: CS(=O)(=O)c1cc(Cl)n[c]n1 + sulfanyl radical, [SH]; 370
S-H: CS(=O)(=O)c1cc(Cl)nc([S])n1 + hydrogen atom, [H]; 377
C-Cl: CS(=O)(=O)c1c[c]nc(S)n1 + chlorine atom, [Cl]; 385
C-H: [CH2]S(=O)(=O)c1cc(Cl)nc(S)n1 + hydrogen atom, [H]; 439
C-H: CS(=O)(=O)c1[c]c(Cl)nc(S)n1 + hydrogen atom, [H]; 498

CS(=O)(=O)c1cc(F)nc([N+](=O)[O-])n1:

C-N: CS(=O)(=O)c1cc(F)n[c]n1 + O=[N+][O-]; 260
C-S: C[S](=O)=O + O=[N+]([O-])c1n[c]cc(F)n1; 313
C-S: methyl radical, [CH3] + O=[N+]([O-])c1nc(F)cc([S](=O)=O)n1; 315
C-H: [CH2]S(=O)(=O)c1cc(F)nc([N+](=O)[O-])n1 + hydrogen atom, [H]; 438
C-H: CS(=O)(=O)c1[c]c(F)nc([N+](=O)[O-])n1 + hydrogen atom, [H]; 502
C-F: CS(=O)(=O)c1c[c]nc([N+](=O)[O-])n1 + fluorine atom, [F]; 527

CSc1cc(Br)nc(Cl)n1:

C-Br: CSc1c[c]nc(Cl)n1 + bromine atom, [Br]; 324
C-S: methyl radical, [CH3] + [S]c1cc(Br)nc(Cl)n1; 330
C-S: C[S] + Clc1n[c]cc(Br)n1; 364
C-Cl: CSc1cc(Br)n[c]n1 + chlorine atom, [Cl]; 391
C-H: [CH2]Sc1cc(Br)nc(Cl)n1 + hydrogen atom, [H]; 400
C-H: CSc1[c]c(Br)nc(Cl)n1 + hydrogen atom, [H]; 488

CSc1cc(C#N)nc(CN)n1:

C-H: CSc1cc(C#N)nc([CH]N)n1 + hydrogen atom, [H]; 313
C-N: [CH2]c1nc(C#N)cc(SC)n1 + amino radical, [NH2]; 321
C-S: methyl radical, [CH3] + N#Cc1cc([S])nc(CN)n1; 330
C-S: C[S] + N#Cc1c[c]nc(CN)n1; 361
C-H: [CH2]Sc1cc(C#N)nc(CN)n1 + hydrogen atom, [H]; 400
C-C: CSc1cc(C#N)n[c]n1 + [CH2]N; 402
N-H: CSc1cc(C#N)nc(C[NH])n1 + hydrogen atom, [H]; 421
C-H: CSc1[c]c(C#N)nc(CN)n1 + hydrogen atom, [H]; 487
C-C: CSc1c[c]nc(CN)n1 + [C]#N; 521

CSc1cc(C#N)ncn1:

C-S: methyl radical, [CH3] + N#Cc1cc([S])ncn1; 330
C-S: C[S] + N#Cc1c[c]ncn1; 362
C-H: [CH2]Sc1cc(C#N)ncn1 + hydrogen atom, [H]; 400
C-H: CSc1cc(C#N)n[c]n1 + hydrogen atom, [H]; 457
C-H: CSc1[c]c(C#N)ncn1 + hydrogen atom, [H]; 485
C-C: CSc1c[c]ncn1 + [C]#N; 520

CSc1cc(C(C)=O)nc(C2CC2)n1:

C-S: methyl radical, [CH3] + CC(=O)c1cc([S])nc(C2CC2)n1; 326
C-S: C[S] + CC(=O)c1c[c]nc(C2CC2)n1; 356
C-C: CSc1cc([C]=O)nc(C2CC2)n1 + methyl radical, [CH3]; 373
C-C: CSc1c[c]nc(C2CC2)n1 + acetyl radical, C[C]=O; 388
C-H: [CH2]Sc1cc(C(C)=O)nc(C2CC2)n1 + hydrogen atom, [H]; 397
C-H: [CH2]C(=O)c1cc(SC)nc(C2CC2)n1 + hydrogen atom, [H]; 400
C-H: CSc1cc(C(C)=O)nc([C]2CC2)n1 + hydrogen atom, [H]; 432
C-H: CSc1cc(C(C)=O)nc(C2[CH]C2)n1 + hydrogen atom, [H]; 457
C-C: CSc1cc(C(C)=O)n[c]n1 + [CH]1CC1; 476
C-H: CSc1[c]c(C(C)=O)nc(C2CC2)n1 + hydrogen atom, [H]; 489

CSc1cc(C(F)(F)F)nc(CO)n1:

C-S: methyl radical, [CH3] + OCc1nc([S])cc(C(F)(F)F)n1; 331
C-H: CSc1cc(C(F)(F)F)nc([CH]O)n1 + hydrogen atom, [H]; 334
C-O: [CH2]c1nc(SC)cc(C(F)(F)F)n1 + hydroxyl radical, [OH]; 359
C-S: C[S] + OCc1n[c]cc(C(F)(F)F)n1; 363
C-H: [CH2]Sc1cc(C(F)(F)F)nc(CO)n1 + hydrogen atom, [H]; 400
C-C: CSc1cc(C(F)(F)F)n[c]n1 + [CH2]O; 422
C-C: CSc1c[c]nc(CO)n1 + F[C](F)F; 433
O-H: CSc1cc(C(F)(F)F)nc(C[O])n1 + hydrogen atom, [H]; 456
C-H: CSc1[c]c(C(F)(F)F)nc(CO)n1 + hydrogen atom, [H]; 488
C-F: CSc1cc([C](F)F)nc(CO)n1 + fluorine atom, [F]; 494

CSc1cc(Cc2ccccc2)nc(C=O)n1:

C-S: methyl radical, [CH3] + O=Cc1nc([S])cc(Cc2ccccc2)n1; 327
C-H: CSc1cc([CH]c2ccccc2)nc(C=O)n1 + hydrogen atom, [H]; 344
C-S: C[S] + O=Cc1n[c]cc(Cc2ccccc2)n1; 360
C-C: CSc1c[c]nc(C=O)n1 + benzyl radical, [CH2]c1ccccc1; 372
C-C: CSc1cc(Cc2ccccc2)n[c]n1 + formyl radical, [CH]=O; 384
C-H: CSc1cc(Cc2ccccc2)nc([C]=O)n1 + hydrogen atom, [H]; 384
C-C: [CH2]c1cc(SC)nc(C=O)n1 + phenyl radical, [c]1ccccc1; 389
C-H: [CH2]Sc1cc(Cc2ccccc2)nc(C=O)n1 + hydrogen atom, [H]; 399
C-H: CSc1cc(Cc2[c]cccc2)nc(C=O)n1 + hydrogen atom, [H]; 469
C-H: CSc1cc(Cc2c[c]ccc2)nc(C=O)n1 + hydrogen atom, [H]; 471
C-H: CSc1cc(Cc2cc[c]cc2)nc(C=O)n1 + hydrogen atom, [H]; 473
C-H: CSc1[c]c(Cc2ccccc2)nc(C=O)n1 + hydrogen atom, [H]; 480